Computed acidities (gas phase, 298.15 K, ±2 kJ/mol)

COc1ccc(C=C=CCS(C)=O)cc1:

ion formed	atom	deprotonation enthalpy (kJ/mol)
COc1ccc(C=C=C[CH-]S(C)=O)cc1	C	1500.4
[CH2-]S(=O)CC=C=Cc1ccc(OC)cc1	C	1542.7

CP(C)C=C=CCO:

ion formed	atom	deprotonation enthalpy (kJ/mol)
CP(C)C=C=CC[O-]	O	1533.0

CS(=O)(=O)C=C=CCC1CCC1:

ion formed	atom	deprotonation enthalpy (kJ/mol)
[CH2-]S(=O)(=O)C=C=CCC1CCC1	C	1517.2

CS(=O)(=O)C=C=CCc1ccc(N)cc1:

ion formed	atom	deprotonation enthalpy (kJ/mol)
CS(=O)(=O)C=C=CCc1ccc([NH-])cc1	N	1492.0
[CH2-]S(=O)(=O)C=C=CCc1ccc(N)cc1	C	1522.6

CS(=O)C=C=CCO:

ion formed	atom	deprotonation enthalpy (kJ/mol)
CS(=O)C=C=CC[O-]	O	1506.7
[CH2-]S(=O)C=C=CCO	C	1524.3